Distorted molecules: computed positions (Å) and forces (eV/Å, ±0.009); atoms in the order of the SMILES, hydrogens last

FC(F)(F)c1ccc(-c2cccc([SiH3])c2)cc1

Energy above the relaxed shape: 0.513 eV

28
positions, forces
F -5.227 0.437 1.698 0.731 0.727 -0.689
C -4.533 1.406 1.008 -2.277 -0.244 0.253
F -4.483 2.454 1.843 0.135 -0.111 -0.366
F -5.354 1.768 -0.041 1.102 -0.316 1.066
C -3.205 0.933 0.572 0.821 -0.033 -0.848
C -2.690 1.324 -0.690 -1.325 -0.255 1.532
C -1.461 0.886 -1.055 2.136 -0.625 0.315
C -0.658 0.074 -0.179 -2.116 1.029 -1.278
C 0.642 -0.349 -0.625 2.228 -0.343 1.121
C 0.922 -0.730 -1.927 2.891 0.090 1.553
C 2.245 -1.087 -2.283 -0.403 -0.777 -1.437
C 3.273 -1.147 -1.355 -0.668 0.356 -0.861
C 3.004 -0.755 -0.055 0.818 -0.017 1.335
Si 4.387 -0.742 1.227 0.277 -1.108 -0.718
C 1.729 -0.368 0.317 -1.214 -0.093 -0.831
C -1.222 -0.309 1.030 2.334 -0.675 -0.216
C -2.440 0.122 1.412 -2.221 0.556 0.765
H -3.297 1.945 -1.313 -0.091 0.240 -0.329
H -0.995 1.236 -1.971 -0.206 -0.133 0.005
H 0.188 -0.687 -2.626 -2.005 -0.098 -2.029
H 2.469 -1.422 -3.337 -0.426 0.544 1.242
H 4.256 -1.429 -1.697 0.135 -0.104 0.184
H 5.422 -1.793 0.899 -0.449 0.353 -0.018
H 3.891 -1.059 2.551 -0.313 0.030 0.450
H 5.085 0.513 1.237 0.278 0.765 0.057
H 1.519 -0.069 1.337 0.052 0.045 0.006
H -0.621 -0.947 1.674 -0.280 0.052 0.001
H -2.850 -0.196 2.370 0.056 0.140 -0.268

Bond to hydrogen, length, relaxed length, force on H away from its neighbour:
C6–H18 1.069 1.079 0.383
C7–H19 1.086 1.082 -0.136
C10–H20 1.014 1.082 2.844
C11–H21 1.128 1.080 -1.406
C12–H22 1.078 1.082 0.092
Si14–H23 1.511 1.475 -0.549
Si14–H24 1.449 1.476 0.512
Si14–H25 1.436 1.477 0.804
C15–H26 1.083 1.084 0.008
C16–H27 1.088 1.082 -0.185
C17–H28 1.089 1.080 -0.298

CP(C)C[C@H](CO)C1CC1

Energy above the relaxed shape: 0.516 eV

27
positions, forces
C -1.082 -1.226 -3.019 -0.276 -1.794 1.181
P 0.299 -1.124 -1.808 0.285 -0.232 -0.201
C 1.183 0.305 -2.511 1.681 1.126 2.419
C -0.547 -0.320 -0.397 -1.668 -2.887 0.344
C 0.298 0.112 0.744 1.583 0.134 0.794
C 1.396 -0.906 1.147 -1.589 -0.765 -0.882
O 0.833 -2.216 1.361 0.236 0.337 0.248
C -0.500 0.505 1.947 -1.081 -0.493 -0.312
C -1.254 1.808 1.950 1.683 -0.251 0.638
C -0.052 1.542 2.893 -1.384 -0.085 0.063
H -1.815 -2.000 -2.657 0.592 0.805 -0.247
H -1.576 -0.300 -3.143 -0.577 1.036 -0.225
H -0.711 -1.603 -3.954 0.252 0.005 -0.487
H 1.643 0.083 -3.434 0.335 -0.312 -1.174
H 0.559 1.185 -2.586 -0.357 0.212 -0.250
H 2.069 0.647 -1.818 -1.592 -0.834 -1.075
H -1.156 0.482 -0.732 -0.688 0.834 -0.354
H -1.279 -1.170 -0.031 1.155 1.577 -0.546
H 0.854 0.981 0.413 0.243 0.530 -0.063
H 2.132 -0.957 0.351 0.370 0.023 0.066
H 1.817 -0.608 2.085 0.433 0.125 0.383
H 0.682 -2.642 0.511 0.142 0.260 -0.046
H -1.041 -0.337 2.346 -0.073 -0.128 0.272
H -2.198 1.894 2.421 -0.726 -0.081 0.186
H -1.044 2.486 1.154 -0.062 0.286 -0.400
H 0.847 2.033 2.697 1.244 0.782 -0.458
H -0.254 1.448 3.944 -0.162 -0.209 0.127

Bond to hydrogen, length, relaxed length, force on H away from its neighbour:
C1–H11 1.126 1.089 -1.018
C1–H12 1.057 1.092 1.204
C1–H13 1.074 1.089 0.509
C3–H14 1.055 1.088 1.239
C3–H15 1.081 1.092 0.396
C3–H16 1.176 1.089 -2.076
C4–H17 1.061 1.094 1.137
C4–H18 1.180 1.093 -2.022
C5–H19 1.083 1.096 0.569
C6–H20 1.085 1.094 0.201
C6–H21 1.070 1.089 0.541
O7–H22 0.963 0.962 -0.097
C8–H23 1.077 1.083 0.237
C9–H24 1.058 1.080 0.724
C9–H25 1.066 1.081 0.468
C10–H26 1.043 1.081 1.527
C10–H27 1.074 1.078 0.173